Computed geometry (gas phase, Å, at the energy minimum)

39
C18H19NO
C 1.11 1.43 2.35
C -0.17 0.67 -1.17
H 2.81 0.38 3.13
O -3.00 -0.63 2.00
H 1.55 -1.78 3.31
C -2.67 0.55 -0.84
C 1.17 -1.35 -1.27
C -0.26 -0.91 2.55
C 2.44 0.67 -1.32
C 0.02 -2.12 -1.20
N -0.16 1.42 1.95
H 3.45 -0.50 0.18
H -3.42 -0.24 -0.81
C -2.69 1.23 0.55
H 2.54 1.54 -0.67
C 1.07 -0.89 2.94
C 3.36 -0.50 -0.91
H -2.32 2.36 -1.98
C -1.33 -0.10 -1.08
H 2.84 -2.63 -0.73
H -3.71 1.55 0.78
C -2.26 0.24 1.59
H -3.08 1.06 -2.90
C -0.82 0.26 2.06
H -2.12 -2.09 -1.01
C 1.07 0.04 -1.25
H -2.03 2.10 0.55
H -0.86 -1.80 2.61
H -0.23 1.75 -1.13
H 0.08 -3.21 -1.21
C 1.78 0.31 2.83
C -1.22 -1.49 -1.10
H 4.36 -0.42 -1.33
H 2.87 -2.03 -2.38
H 1.63 2.38 2.26
C -3.05 1.55 -1.92
H -4.02 1.99 -1.73
H 2.66 0.99 -2.34
C 2.61 -1.77 -1.35

Structure: C[C@H](CC(=O)c1ccccn1)c1ccc2c(c1)CCC2

21
C8H10O3
C 1.66 -1.69 0.35
O -2.57 -0.28 0.84
C -1.85 1.88 0.21
C 0.21 -1.20 0.21
C -0.22 0.00 0.97
H -0.27 2.79 1.46
H -0.31 -1.23 -2.01
H -0.53 -1.99 0.34
H 2.60 -1.65 -1.71
C 1.69 -1.92 -1.17
H 2.30 -0.86 0.65
C -1.65 0.48 0.69
H 0.79 0.06 -1.49
H 1.84 -2.54 1.00
H 1.42 -2.94 -1.43
H -1.45 3.98 0.66
C 0.48 -0.97 -1.31
O 0.46 0.60 1.78
C -1.02 2.99 0.70
H -2.84 2.08 -0.17
O -0.76 2.40 -0.57

Structure: O=C(C(=O)[C@H]1CO1)C1CCC1

25
C7H15O2P
C -0.44 0.87 0.29
H 3.08 0.15 2.70
H -2.71 -0.79 -2.76
H -0.41 -2.95 -0.44
C -0.84 0.06 -0.70
C -1.23 -2.68 -1.10
O -0.94 0.83 1.55
H -1.93 -3.52 -1.14
H 0.14 2.90 0.38
C -3.24 -0.86 -1.81
H 3.90 -0.70 1.37
H 0.97 1.95 -0.86
H 2.46 2.57 1.04
C 0.60 1.94 0.16
O 2.41 0.53 0.79
H 1.39 1.69 2.15
H -0.84 -2.49 -2.10
P -2.09 -1.20 -0.43
C 3.46 0.24 1.68
H -3.77 0.07 -1.63
H -0.36 0.17 -1.67
H 4.22 1.03 1.66
H -1.60 0.11 1.58
H -3.98 -1.66 -1.87
C 1.76 1.73 1.12

Structure: COCC/C(O)=C/P(C)C

25
C7H15O2P
H -0.72 1.46 -1.65
C -1.24 -0.26 -0.45
C -1.46 0.65 -1.64
H 0.22 -2.12 3.33
H 0.83 -0.93 4.49
H -1.37 0.01 -4.84
C 0.91 -1.28 3.46
O -1.34 -0.12 -2.82
C 0.95 -0.64 0.76
H 2.81 0.68 2.52
H 1.96 -1.05 0.68
H -1.90 -1.12 -0.56
C 1.85 1.20 2.64
H 1.82 2.04 1.95
O 0.68 -1.33 -1.45
H -2.37 1.22 -4.01
H 1.93 -1.62 3.28
H -1.52 0.26 0.47
C -1.42 0.67 -3.99
H 1.79 1.59 3.65
P 0.43 0.08 2.32
H -2.46 1.10 -1.60
H 0.07 -1.17 -2.18
H -0.60 1.39 -4.03
C 0.18 -0.74 -0.33

Structure: COCC/C(O)=C\P(C)C

38
C13H22OS2
H -0.01 -4.19 -3.03
H -3.06 -0.82 -1.57
H 0.99 -2.74 -1.02
S -1.31 -2.28 -1.09
H 0.53 -3.55 -4.61
H 1.69 -3.86 -3.30
C -1.96 0.23 -0.05
H 0.57 1.47 4.35
C 0.43 -1.94 -1.52
S 2.09 0.39 1.12
C -0.92 1.41 1.80
H -1.00 2.91 -0.30
H 0.68 2.86 1.65
C 0.11 2.36 2.43
H 0.58 0.15 -1.82
H 2.55 0.09 3.41
H 0.20 -1.03 0.90
O 0.42 -1.16 -3.77
H 1.89 2.36 3.62
H -1.09 0.55 2.46
H -1.56 -0.17 -2.19
C 1.64 0.37 2.87
C -0.34 2.07 -0.56
C 0.51 -2.12 -3.03
H 2.01 -0.59 -1.18
C 0.53 -0.15 0.34
C -0.63 0.89 0.37
C 0.93 -0.57 -1.09
H -2.33 -0.39 0.77
H -1.87 1.93 1.73
H -0.53 1.83 -1.60
H -2.68 1.04 -0.18
C 1.07 1.68 3.40
H -0.42 3.14 2.98
H 0.93 -0.45 3.00
C 0.68 -3.52 -3.53
H 0.69 2.41 -0.47
C -2.02 -0.63 -1.31

Structure: CC(=O)[C@H]1C[C@H]2SCCCC[C@]2(C)CCS1

38
C13H22OS2
C -3.62 1.03 -2.84
H -0.94 -3.20 -0.44
H -1.29 0.42 -1.78
H -3.48 0.05 -3.30
C 2.04 2.40 0.71
C -3.30 0.98 -1.37
H 3.59 -0.35 2.19
C -0.87 -2.37 -1.14
H -0.80 -2.78 -2.14
C 3.16 1.47 1.16
O -4.00 1.49 -0.53
C 0.60 -0.89 0.51
H 2.47 3.28 0.24
C 0.02 0.53 0.58
H -2.04 0.17 1.15
C -0.00 -1.73 1.63
C -1.49 0.70 0.37
H 2.01 0.27 2.57
H 0.23 -1.29 2.60
H 2.45 -1.86 0.93
S 0.90 1.71 -0.51
H 1.21 -2.28 -1.00
H 3.82 1.27 0.32
H -1.72 1.76 0.50
H 0.54 -0.81 -1.65
S -2.47 -1.51 -1.00
H 1.45 2.74 1.56
C 2.14 -0.84 0.69
H -4.64 1.38 -2.99
H -2.93 1.72 -3.33
H 2.59 -0.60 -0.27
H 0.22 0.91 1.58
H 3.74 2.00 1.92
C 0.39 -1.56 -0.87
H -1.09 -1.81 1.55
H 0.41 -2.74 1.62
C 2.71 0.12 1.74
C -2.01 0.25 -0.98

Structure: CC(=O)[C@H]1C[C@@H]2SCCCC[C@]2(C)CCS1